# Computed electron affinities of radicals (gas phase, 298.15 K, machine-learned potential, ±0.5 kcal/mol)

| radical | anion | electron affinity (kcal/mol) |
| --- | --- | --- |
| [O]CC=CC(=O)CBr | O=C(C=CC[O-])CBr | 58.3 |
| O=C([CH]Br)C=CCO | O=C(C=CCO)[CH-]Br | 54.2 |